Calculated reaction thermochemistry (isolated molecules, 298.15 K, ±0.4 to 0.9 kcal/mol):

reaction	reaction enthalpy (kcal/mol)	Gibbs energy of reaction (kcal/mol)
CC=CBr + water, O -> CC(O)CBr	-13.1	-1.4
CC=CBr + water, O -> CCC(O)Br	-13.4	-1.9
CC=CBr + hydrogen chloride, Cl -> CC(Cl)CBr	-16.6	-5.6
CC=CBr + hydrogen, [H][H] -> CCCBr	-30.0	-21.0
CSc1cnccc1[N+](=O)[O-] + chlorine, ClCl -> CSc1cncc(Cl)c1[N+](=O)[O-] + hydrogen chloride, Cl	-25.4	-25.1
CSc1cnccc1[N+](=O)[O-] + nitric acid, O[N+](=O)[O-] -> CSc1cncc([N+](=O)[O-])c1[N+](=O)[O-] + water, O	-20.7	-19.1
CSc1cnccc1[N+](=O)[O-] + chlorine, ClCl -> CSc1c([N+](=O)[O-])ccnc1Cl + hydrogen chloride, Cl	-28.3	-27.9
CSc1cnccc1[N+](=O)[O-] + nitric acid, O[N+](=O)[O-] -> CSc1c([N+](=O)[O-])ccnc1[N+](=O)[O-] + water, O	-23.8	-22.4
CC(=O)Nc1ccc2nc(N)[nH]c2c1 + nitric acid, O[N+](=O)[O-] -> CC(=O)Nc1ccc2nc(N)[nH]c2c1[N+](=O)[O-] + water, O	-32.9	-30.6
CC(=O)Nc1ccc2nc(N)[nH]c2c1 + chlorine, ClCl -> CC(=O)Nc1cc(Cl)c2nc(N)[nH]c2c1 + hydrogen chloride, Cl	-28.4	-27.9
CC(=O)Nc1ccc2nc(N)[nH]c2c1 + methane, C -> ethane, CC + Nc1nc2ccc(NC=O)cc2[nH]1	8.4	8.4
CC(=O)Nc1ccc2nc(N)[nH]c2c1 + chlorine, ClCl -> Nc1nc2ccc(NC(=O)CCl)cc2[nH]1 + hydrogen chloride, Cl	-27.3	-25.9
CC(=O)OCNc1cccc(C2CC2)c1 + chlorine, ClCl -> CC(=O)OCNc1cccc(C2CC2Cl)c1 + hydrogen chloride, Cl	-28.6	-27.9
CC(=O)OCNc1cccc(C2CC2)c1 + methane, C -> ethane, CC + O=COCNc1cccc(C2CC2)c1	10.3	9.8
CC(=O)OCNc1cccc(C2CC2)c1 + chlorine, ClCl -> CC(=O)OCNc1ccc(Cl)c(C2CC2)c1 + hydrogen chloride, Cl	-29.8	-29.1
CC(=O)OCNc1cccc(C2CC2)c1 + chlorine, ClCl -> CC(=O)OCNc1cc(Cl)cc(C2CC2)c1 + hydrogen chloride, Cl	-29.9	-29.2
CC(C)NC(=O)O + methanol, CO -> COC(=O)NC(C)C + water, O	-4.1	-3.0
CC(C)NC(=O)O + methylamine, CN -> CNC(=O)NC(C)C + water, O	-3.2	-2.2
CC(C)NC(=O)O + methane, C -> ethane, CC + CCNC(=O)O	5.5	4.4
CC(C)NC(=O)O + water, O -> CC(C)N + O=C(O)O	9.0	8.7
CCc1cccc(C(=O)OCC(F)(F)F)c1 + chlorine, ClCl -> CCc1cccc(C(=O)OCC(F)(F)F)c1Cl + hydrogen chloride, Cl	-24.0	-23.0
CCc1cccc(C(=O)OCC(F)(F)F)c1 + methane, C -> CC(F)(F)F + CCc1cccc(C(=O)OC)c1	-0.9	-2.9
CCc1cccc(C(=O)OCC(F)(F)F)c1 + chlorine, ClCl -> CC(Cl)c1cccc(C(=O)OCC(F)(F)F)c1 + hydrogen chloride, Cl	-29.7	-28.7
CCc1cccc(C(=O)OCC(F)(F)F)c1 + chlorine, ClCl -> CCc1cc(Cl)cc(C(=O)OCC(F)(F)F)c1 + hydrogen chloride, Cl	-28.8	-28.2